# Conformers (computed, gas phase, atoms numbered as in the SMILES, hydrogens last, machine-learned potential, ±0.004 eV)

## CC(C)[C@H](O)/C=C\C(=O)S(C)(=O)=O

conformer: shape | energy above the lowest (eV)
1: C1-C2-C4-O5 -67°; C2-C4-O5-H22 162°; C2-C4-C6-C7 111°; C6-C7-C8-O9 -100°; C7-C8-S10-C11 -177°; hydrogen bond O5-H···O12 1.90 Å | 0.000
2: C1-C2-C4-O5 61°; C2-C4-O5-H22 163°; C2-C4-C6-C7 109°; C6-C7-C8-O9 -99°; C7-C8-S10-C11 -176°; hydrogen bond O5-H···O12 1.89 Å | 0.014
3: C1-C2-C4-O5 -55°; C2-C4-O5-H22 165°; C2-C4-C6-C7 -163°; C6-C7-C8-O9 -20°; C7-C8-S10-C11 176°; hydrogen bond O5-H···O9 2.14 Å | 0.016
4: C1-C2-C4-O5 176°; C2-C4-O5-H22 166°; C2-C4-C6-C7 106°; C6-C7-C8-O9 -98°; C7-C8-S10-C11 -176°; hydrogen bond O5-H···O12 1.90 Å | 0.024
5: C1-C2-C4-O5 -57°; C2-C4-O5-H22 172°; C2-C4-C6-C7 -108°; C6-C7-C8-O9 14°; C7-C8-S10-C11 -176° | 0.031

## CCOCOCc1ccc(Cl)cc1

1: C1-C2-O3-C4 176°; C2-O3-C4-O5 67°; O3-C4-O5-C6 63°; C4-O5-C6-C7 -94°; O5-C6-C7-C8 -69° | 0.000
2: C1-C2-O3-C4 179°; C2-O3-C4-O5 69°; O3-C4-O5-C6 66°; C4-O5-C6-C7 -180°; O5-C6-C7-C8 -137° | 0.034
3: C1-C2-O3-C4 -93°; C2-O3-C4-O5 71°; O3-C4-O5-C6 64°; C4-O5-C6-C7 66°; O5-C6-C7-C8 61° | 0.047
4: C1-C2-O3-C4 82°; C2-O3-C4-O5 68°; O3-C4-O5-C6 60°; C4-O5-C6-C7 -96°; O5-C6-C7-C8 -70° | 0.064
5: C1-C2-O3-C4 77°; C2-O3-C4-O5 -80°; O3-C4-O5-C6 -68°; C4-O5-C6-C7 179°; O5-C6-C7-C8 142° | 0.086

## NN[C@]1(F)CC[C@]23CCC[C@]2(S)CCN[C@H]3S1

1: H18-N1-N2-C3 -84°; N1-N2-C3-F4 61°; C10-C11-S12-H31 22° | 0.000
2: H18-N1-N2-C3 -83°; N1-N2-C3-F4 61°; C10-C11-S12-H31 -81° | 0.010
3: H18-N1-N2-C3 35°; N1-N2-C3-F4 -51°; C10-C11-S12-H31 -22° | 0.013
4: H18-N1-N2-C3 -32°; N1-N2-C3-F4 55°; C10-C11-S12-H31 158° | 0.023
5: H18-N1-N2-C3 -85°; N1-N2-C3-F4 -61°; C10-C11-S12-H31 -83° | 0.114

## NN[C@]1(F)CC[C@]23CCC[C@]2(S)CCN[C@@H]3S1

1: H18-N1-N2-C3 -33°; N1-N2-C3-F4 53°; C10-C11-S12-H31 28°; N2 on C3 axial; F4 on C3 equatorial; C8 on C7 axial; C11 on C7 equatorial; N15 on C16 axial; C6 on C7 axial; C8 on C7 equatorial; C10 on C11 equatorial; S12 on C11 axial; S17 on C16 equatorial | 0.000
2: H18-N1-N2-C3 161°; N1-N2-C3-F4 59°; C10-C11-S12-H31 29°; N2 on C3 axial; F4 on C3 equatorial; C8 on C7 axial; C11 on C7 equatorial; N15 on C16 axial; C6 on C7 axial; C8 on C7 equatorial; C10 on C11 equatorial; S12 on C11 axial; S17 on C16 equatorial | 0.001
3: H18-N1-N2-C3 160°; N1-N2-C3-F4 59°; C10-C11-S12-H31 -66°; N2 on C3 axial; F4 on C3 equatorial; C8 on C7 axial; C11 on C7 equatorial; N15 on C16 axial; C6 on C7 axial; C8 on C7 equatorial; C10 on C11 equatorial; S12 on C11 axial; S17 on C16 equatorial | 0.016
4: H18-N1-N2-C3 -83°; N1-N2-C3-F4 -54°; C10-C11-S12-H31 -66°; N2 on C3 axial; F4 on C3 equatorial; C8 on C7 axial; C11 on C7 equatorial; N15 on C16 axial; C6 on C7 axial; C8 on C7 equatorial; C10 on C11 equatorial; S12 on C11 axial; S17 on C16 equatorial | 0.092
5: H18-N1-N2-C3 32°; N1-N2-C3-F4 -59°; C10-C11-S12-H31 -66° | 0.131

## NN[C@]1(F)CC[C@@]23CCC[C@]2(S)CCN[C@H]3S1

1: H18-N1-N2-C3 -33°; N1-N2-C3-F4 54°; C10-C11-S12-H31 -58°; N2 on C3 equatorial; F4 on C3 axial; C8 on C7 axial; C11 on C7 equatorial; N15 on C16 axial; C6 on C7 axial; C8 on C7 equatorial; C10 on C11 axial; S12 on C11 equatorial; S17 on C16 equatorial | 0.000
2: H18-N1-N2-C3 155°; N1-N2-C3-F4 60°; C10-C11-S12-H31 -57°; N2 on C3 equatorial; F4 on C3 axial; C8 on C7 axial; C11 on C7 equatorial; N15 on C16 axial; C6 on C7 axial; C8 on C7 equatorial; C10 on C11 axial; S12 on C11 equatorial; S17 on C16 equatorial | 0.009
3: H18-N1-N2-C3 -34°; N1-N2-C3-F4 -64°; C10-C11-S12-H31 -57°; N2 on C3 equatorial; F4 on C3 axial; C8 on C7 axial; C11 on C7 equatorial; N15 on C16 axial; C6 on C7 axial; C8 on C7 equatorial; C10 on C11 axial; S12 on C11 equatorial; S17 on C16 equatorial | 0.046
4: H18-N1-N2-C3 30°; N1-N2-C3-F4 -55°; C10-C11-S12-H31 -55° | 0.170
5: H18-N1-N2-C3 -32°; N1-N2-C3-F4 175°; C10-C11-S12-H31 -175°; N2 on C3 equatorial; F4 on C3 axial; C8 on C7 axial; C11 on C7 equatorial; N15 on C16 axial; C6 on C7 axial; C8 on C7 equatorial; C10 on C11 axial; S12 on C11 equatorial; S17 on C16 equatorial | 0.207

## CC[C@H]1Sc2c(C(=O)O)cccc2N1C=O

1: C1-C2-C3-S4 -63°; C5-C6-C7-O8 -3°; C6-C7-O9-H23 180°; C13-N14-C15-O16 -177° | 0.000
2: C1-C2-C3-S4 179°; C5-C6-C7-O8 -4°; C6-C7-O9-H23 179°; C13-N14-C15-O16 -172° | 0.009
3: C1-C2-C3-S4 65°; C5-C6-C7-O8 -5°; C6-C7-O9-H23 179°; C13-N14-C15-O16 4° | 0.031
4: C1-C2-C3-S4 178°; C5-C6-C7-O8 -4°; C6-C7-O9-H23 179°; C13-N14-C15-O16 9° | 0.035